Isomers (calculated, isolated molecules, 298.15 K)

C10H17NO (±0.2 kcal/mol):

| isomer | enthalpy above the lowest of these (kcal/mol) |
| --- | --- |
| C=C(C)CC(=O)/N=C/C(C)(C)C | 0.0 |
| C=C(C)CC(=O)/N=C\C(C)(C)C | 3.2 |

C12H15NSi (±0.6 kcal/mol):

| isomer | enthalpy above the lowest of these (kcal/mol) |
| --- | --- |
| C[Si](C)(C)c1ccc2cccnc2c1 | 0.0 |
| C[Si](C)(C)c1ccc2cnccc2c1 | 0.8 |
| C[Si](C)(C)c1ccc2ccncc2c1 | 1.1 |

C13H17NO2 (±0.3 kcal/mol):

| isomer | enthalpy above the lowest of these (kcal/mol) |
| --- | --- |
| NC(=O)[C@H]1CCC[C@@H](Cc2ccccc2)O1 | 0.0 |
| NC(=O)[C@H]1CCC[C@H](Cc2ccccc2)O1 | 2.9 |

C18H16N2O (±0.3 kcal/mol):

| isomer | enthalpy above the lowest of these (kcal/mol) |
| --- | --- |
| Nc1ccc(/N=C/c2cccc3ccccc23)c(CO)c1 | 0.0 |
| Nc1ccc(/N=C\c2cccc3ccccc23)c(CO)c1 | 3.4 |